## Tautomers, calculated (isolated molecules, 298.15 K, ±1.7 kJ/mol)

tautomer A,tautomer B,ΔH (A to B) (kJ/mol),ΔG (A to B) (kJ/mol)
O=C(O)C(=O)C[N+](=O)[O-],O=C(O)C(O)=C[N+](=O)[O-],-3,1
O=C(O)C(=O)C[N+](=O)[O-],O=C(O)C(=O)C=[N+]([O-])O,8,14
O=C(O)C(=O)C[N+](=O)[O-],O=C(O)C(O)=C=[N+]([O-])O,165,165